# Acidities (computed, isolated molecules, 298.15 K, ±0.5 kcal/mol)

## C=C(C)C1CCC1CC(=O)O

| ion formed | atom | deprotonation enthalpy (kcal/mol) |
| --- | --- | --- |
| C=C(C)C1CCC1CC(=O)[O-] | O | 341.6 |
| C=C(C)C1CCC1[CH-]C(=O)O | C | 361.3 |

## C=CC1CCC1NC(C)=O

| ion formed | atom | deprotonation enthalpy (kcal/mol) |
| --- | --- | --- |
| C=CC1CCC1[N-]C(C)=O | N | 355.5 |
| C=CC1CCC1NC([CH2-])=O | C | 374.6 |

## C=CCC1CCC1CO

| ion formed | atom | deprotonation enthalpy (kcal/mol) |
| --- | --- | --- |
| C=CCC1CCC1C[O-] | O | 371.7 |

## CC#CC1CCC1C(=O)O

| ion formed | atom | deprotonation enthalpy (kcal/mol) |
| --- | --- | --- |
| CC#CC1CCC1C(=O)[O-] | O | 343.1 |
| CC#CC1CC[C-]1C(=O)O | C | 370.2 |

## CC(=O)C1CCC1C(=O)O

| ion formed | atom | deprotonation enthalpy (kcal/mol) |
| --- | --- | --- |
| CC(=O)C1CCC1C(=O)[O-] | O | 336.5 |
| CC(=O)C1CC[C-]1C(=O)O | C | 360.8 |

## CC(=O)C1CCC1CF

| ion formed | atom | deprotonation enthalpy (kcal/mol) |
| --- | --- | --- |
| [CH2-]C(=O)C1CCC1CF | C | 361.9 |
| CC(=O)[C-]1CCC1CF | C | 363.3 |